**Tautomeric equilibria, computed (gas phase, 298.15 K, machine-learned potential, ±0.3 kcal/mol)**

| tautomer A | tautomer B | ΔH (A to B) (kcal/mol) | ΔG (A to B) (kcal/mol) |
| --- | --- | --- | --- |
| CP(C)CC=C=O | CP(C)CC#CO | 28.9 | 27.9 |